Molecules relaxed and distorted: calculated positions (Å); atoms in the order of the SMILES, hydrogens last

## N#C[C@](O)(C[C@H]1CO1)c1ccc(N)cc1

Relaxed:
atom  x (Å)   y (Å)   z (Å)
N1    0.737   3.849   -0.148
C2    0.891   2.706   -0.232
C3    1.022   1.239   -0.389
O4    2.374   0.921   -0.143
C5    0.646   0.895   -1.844
C6    0.710   -0.584  -2.090
C7    1.384   -1.122  -3.269
O8    2.031   -1.159  -1.990
C9    0.080   0.544   0.586
C10   0.511   -0.544  1.336
C11   -0.369  -1.221  2.171
C12   -1.701  -0.821  2.277
N13   -2.600  -1.535  3.068
C14   -2.131  0.277   1.527
C15   -1.250  0.949   0.696
H16   2.615   0.201   -0.740
H17   1.336   1.418   -2.507
H18   -0.364  1.252   -2.048
H19   -0.050  -1.189  -1.612
H20   1.099   -2.093  -3.649
H21   1.826   -0.438  -3.981
H22   1.543   -0.855  1.275
H23   -0.018  -2.067  2.747
H24   -2.174  -2.041  3.827
H25   -3.391  -0.999  3.384
H26   -3.160  0.607   1.602
H27   -1.600  1.812   0.143

0.366 eV higher:
atom  x (Å)   y (Å)   z (Å)
N1    0.703   3.838   -0.136
C2    0.898   2.688   -0.231
C3    1.032   1.234   -0.378
O4    2.354   0.958   -0.149
C5    0.667   0.887   -1.843
C6    0.670   -0.568  -2.083
C7    1.352   -1.131  -3.250
O8    2.038   -1.145  -1.984
C9    0.070   0.527   0.571
C10   0.506   -0.540  1.334
C11   -0.363  -1.222  2.186
C12   -1.728  -0.835  2.276
N13   -2.595  -1.530  3.057
C14   -2.108  0.278   1.511
C15   -1.271  0.974   0.681
H16   2.623   0.230   -0.730
H17   1.340   1.421   -2.512
H18   -0.345  1.249   -2.055
H19   -0.048  -1.167  -1.584
H20   1.100   -2.097  -3.619
H21   1.858   -0.432  -4.003
H22   1.535   -0.865  1.269
H23   0.003   -2.091  2.729
H24   -2.217  -2.050  3.816
H25   -3.390  -1.034  3.362
H26   -3.200  0.563   1.642
H27   -1.620  1.814   0.123

## FC(F)/C=C/C=C/C(F)F

1.083 eV higher:
atom  x (Å)   y (Å)   z (Å)
F1    2.218   1.510   2.954
C2    0.869   1.189   2.746
F3    0.364   2.341   2.452
C4    0.771   0.264   1.607
C5    0.028   0.547   0.490
C6    -0.089  -0.445  -0.567
C7    -0.777  -0.254  -1.645
C8    -0.922  -1.359  -2.751
F9    -0.448  -0.752  -3.891
F10   -2.114  -1.617  -2.885
H11   0.530   0.937   3.741
H12   1.260   -0.697  1.752
H13   -0.473  1.459   0.433
H14   0.439   -1.463  -0.539
H15   -1.325  0.636   -1.772
H16   -0.267  -2.211  -2.438

Relaxed:
atom  x (Å)   y (Å)   z (Å)
F1    2.219   1.467   3.006
C2    0.900   1.224   2.768
F3    0.321   2.408   2.456
C4    0.768   0.243   1.654
C5    0.050   0.475   0.552
C6    -0.069  -0.491  -0.525
C7    -0.784  -0.272  -1.633
C8    -0.884  -1.285  -2.713
F9    -0.443  -0.765  -3.891
F10   -2.185  -1.635  -2.910
H11   0.462   0.876   3.705
H12   1.296   -0.691  1.797
H13   -0.468  1.419   0.441
H14   0.457   -1.432  -0.407
H15   -1.324  0.652   -1.794
H16   -0.316  -2.192  -2.509

## O=C(Br)CC(=O)c1ccc(F)cc1

Relaxed:
atom  x (Å)   y (Å)   z (Å)
O1    -2.183  -2.535  -0.400
C2    -1.246  -2.249  -1.064
Br3   0.318   -3.413  -1.136
C4    -1.090  -1.029  -1.934
C5    0.163   -0.210  -1.625
O6    0.986   -0.030  -2.495
C7    0.319   0.363   -0.264
C8    1.539   0.966   0.056
C9    1.744   1.521   1.307
C10   0.707   1.469   2.226
F11   0.898   2.005   3.437
C12   -0.513  0.885   1.944
C13   -0.703  0.327   0.686
H14   -1.000  -1.358  -2.967
H15   -1.989  -0.425  -1.813
H16   2.318   0.986   -0.693
H17   2.677   1.987   1.579
H18   -1.289  0.871   2.694
H19   -1.656  -0.131  0.462

0.384 eV higher:
atom  x (Å)   y (Å)   z (Å)
O1    -2.187  -2.543  -0.422
C2    -1.250  -2.239  -1.036
Br3   0.381   -3.413  -1.153
C4    -1.093  -1.031  -1.921
C5    0.172   -0.257  -1.628
O6    0.954   -0.033  -2.499
C7    0.364   0.361   -0.256
C8    1.519   0.958   0.040
C9    1.695   1.541   1.327
C10   0.716   1.479   2.258
F11   0.907   2.008   3.428
C12   -0.533  0.886   1.964
C13   -0.739  0.339   0.725
H14   -1.008  -1.349  -2.966
H15   -1.993  -0.457  -1.802
H16   2.322   0.979   -0.692
H17   2.654   1.970   1.604
H18   -1.292  0.858   2.723
H19   -1.662  -0.112  0.495

## CO/C(CC(F)(F)F)=N/Cc1ccc(F)cc1

Relaxed:
atom  x (Å)   y (Å)   z (Å)
C1    -0.455  -2.710  -2.406
O2    -0.914  -1.358  -2.370
C3    -0.909  -0.777  -1.158
C4    -1.443  0.630   -1.260
C5    -2.948  0.700   -1.175
F6    -3.406  0.222   -0.010
F7    -3.361  1.970   -1.269
F8    -3.547  0.012   -2.146
N9    -0.479  -1.388  -0.137
C10   -0.483  -0.703  1.150
C11   0.749   0.149   1.348
C12   0.662   1.368   2.016
C13   1.792   2.152   2.233
C14   3.007   1.693   1.766
F15   4.106   2.442   1.965
C16   3.134   0.490   1.094
C17   1.996   -0.279  0.888
H18   -0.550  -3.017  -3.441
H19   0.579   -2.768  -2.078
H20   -1.065  -3.334  -1.758
H21   -1.036  1.256   -0.470
H22   -1.155  1.047   -2.222
H23   -1.373  -0.088  1.295
H24   -0.513  -1.476  1.918
H25   -0.299  1.713   2.375
H26   1.736   3.101   2.746
H27   4.105   0.173   0.744
H28   2.070   -1.219  0.360

2.679 eV higher:
atom  x (Å)   y (Å)   z (Å)
C1    -0.453  -2.654  -2.422
O2    -0.921  -1.303  -2.370
C3    -0.942  -0.712  -1.093
C4    -1.509  0.598   -1.202
C5    -2.922  0.671   -1.181
F6    -3.413  0.175   -0.058
F7    -3.383  1.977   -1.294
F8    -3.506  0.012   -2.165
N9    -0.506  -1.386  -0.111
C10   -0.500  -0.745  1.183
C11   0.766   0.142   1.314
C12   0.670   1.355   2.009
C13   1.809   2.172   2.223
C14   2.987   1.694   1.718
F15   4.156   2.459   1.938
C16   3.018   0.455   1.071
C17   2.024   -0.234  0.831
H18   -0.508  -2.898  -3.319
H19   0.582   -2.745  -2.056
H20   -1.084  -3.355  -1.716
H21   -1.006  1.250   -0.430
H22   -1.136  1.097   -2.231
H23   -1.436  -0.091  1.327
H24   -0.489  -1.526  1.870
H25   -0.344  1.757   2.368
H26   1.767   3.119   2.823
H27   4.171   0.188   0.792
H28   2.116   -1.215  0.370